## Calculated vibrations (isolated molecules, harmonic)

### O=S(=O)(c1ccccc1)[C@H]1CCNC1, C10H13NO2S

Frequencies (harmonic, cm-1): 39, 48, 54, 77, 182, 184, 234, 264, 297, 310, 341, 408, 418, 465, 541, 577, 621, 622, 637, 703, 728, 754, 783, 859, 866, 867, 928, 946, 952, 954, 998, 1014, 1015, 1017, 1045, 1051, 1074, 1097, 1116, 1124, 1175, 1177, 1185, 1197, 1239, 1262, 1291, 1314, 1325, 1344, 1345, 1350, 1366, 1386, 1471, 1480, 1494, 1495, 1512, 1516, 1631, 1637, 3062, 3064, 3068, 3091, 3119, 3131, 3133, 3187, 3196, 3203, 3210, 3215, 3502
Zero-point energy: 6.050 eV
Entropy at 298.15 K (vibrations below 60 cm^-1 counted as 60): 465.5 J/(mol K)
Rotational constants (GHz): 1.214, 0.431, 0.384

### O=S(=O)(c1ccccc1)[C@H]1CNC[C@H]2CCCCOC[C@H]21, C16H23NO3S

Frequencies (harmonic, cm-1): 24, 41, 61, 86, 96, 131, 162, 178, 198, 209, 229, 239, 260, 267, 280, 309, 320, 326, 357, 392, 402, 410, 447, 466, 472, 504, 536, 557, 576, 616, 622, 631, 704, 731, 750, 766, 781, 814, 840, 850, 867, 884, 899, 936, 937, 951, 965, 996, 999, 1005, 1014, 1017, 1019, 1044, 1048, 1062, 1090, 1097, 1106, 1115, 1136, 1158, 1161, 1173, 1175, 1176, 1187, 1196, 1202, 1224, 1253, 1265, 1285, 1300, 1312, 1317, 1322, 1325, 1331, 1343, 1353, 1367, 1372, 1381, 1386, 1390, 1398, 1406, 1410, 1420, 1442, 1479, 1479, 1487, 1495, 1498, 1502, 1508, 1514, 1515, 1523, 1630, 1636, 2969, 3012, 3016, 3025, 3029, 3032, 3034, 3043, 3056, 3058, 3067, 3068, 3077, 3085, 3092, 3116, 3124, 3186, 3194, 3201, 3209, 3213, 3513
Zero-point energy: 10.324 eV
Entropy at 298.15 K (vibrations below 60 cm^-1 counted as 60): 572.5 J/(mol K)
Rotational constants (GHz): 0.368, 0.278, 0.198

### O=S(=O)(c1ccccc1)[C@H]1CNC[C@H]2CCCCOC[C@@H]21, C16H23NO3S

Frequencies (harmonic, cm-1): 23, 38, 49, 57, 102, 124, 129, 176, 195, 206, 223, 260, 265, 278, 299, 314, 322, 350, 368, 385, 408, 412, 448, 453, 470, 491, 525, 553, 559, 587, 618, 622, 703, 728, 764, 771, 786, 809, 827, 849, 866, 881, 896, 945, 948, 951, 979, 990, 998, 1014, 1014, 1016, 1044, 1045, 1050, 1072, 1089, 1097, 1101, 1114, 1133, 1148, 1155, 1173, 1174, 1176, 1192, 1194, 1197, 1220, 1244, 1249, 1287, 1294, 1303, 1317, 1325, 1333, 1343, 1346, 1356, 1363, 1372, 1379, 1386, 1390, 1397, 1403, 1414, 1416, 1444, 1480, 1484, 1485, 1490, 1497, 1501, 1502, 1508, 1512, 1515, 1632, 1636, 2980, 2995, 3013, 3016, 3019, 3025, 3027, 3033, 3039, 3042, 3057, 3071, 3082, 3089, 3114, 3114, 3119, 3187, 3196, 3204, 3210, 3215, 3508
Zero-point energy: 10.314 eV
Entropy at 298.15 K (vibrations below 60 cm^-1 counted as 60): 577.3 J/(mol K)
Rotational constants (GHz): 0.647, 0.166, 0.149

### O=S(=O)(c1ccccc1)[C@H]1OC[C@H]2OCNC[C@@H]2O1, C12H15NO5S

Frequencies (harmonic, cm-1): 28, 40, 57, 70, 112, 162, 178, 183, 214, 243, 264, 288, 316, 357, 366, 387, 409, 419, 433, 458, 495, 507, 537, 578, 612, 621, 656, 701, 707, 737, 771, 798, 842, 861, 867, 926, 952, 967, 973, 999, 1014, 1016, 1019, 1039, 1046, 1055, 1090, 1096, 1109, 1123, 1128, 1175, 1176, 1180, 1186, 1191, 1196, 1197, 1256, 1280, 1315, 1326, 1328, 1334, 1339, 1345, 1350, 1380, 1389, 1391, 1408, 1422, 1426, 1480, 1496, 1501, 1506, 1509, 1514, 1630, 1635, 2978, 3014, 3020, 3043, 3049, 3054, 3116, 3145, 3148, 3186, 3198, 3206, 3215, 3218, 3530
Zero-point energy: 7.427 eV
Entropy at 298.15 K (vibrations below 60 cm^-1 counted as 60): 529.4 J/(mol K)
Rotational constants (GHz): 0.513, 0.317, 0.251

### O=S(=O)(c1ccccc1)[C@H]1OC[C@@H]2OCNC[C@H]2O1, C12H15NO5S

Frequencies (harmonic, cm-1): 25, 34, 44, 89, 124, 149, 179, 183, 232, 259, 264, 278, 318, 351, 365, 394, 407, 421, 440, 454, 492, 515, 538, 553, 609, 621, 662, 671, 700, 721, 769, 789, 862, 863, 889, 951, 964, 976, 981, 997, 1011, 1015, 1016, 1046, 1058, 1076, 1090, 1098, 1108, 1115, 1148, 1154, 1176, 1181, 1187, 1190, 1197, 1212, 1249, 1268, 1309, 1328, 1330, 1335, 1346, 1348, 1351, 1360, 1394, 1400, 1408, 1420, 1434, 1481, 1497, 1507, 1510, 1514, 1516, 1632, 1636, 2973, 2976, 2988, 3023, 3025, 3050, 3120, 3142, 3150, 3187, 3199, 3207, 3218, 3220, 3535
Zero-point energy: 7.426 eV
Entropy at 298.15 K (vibrations below 60 cm^-1 counted as 60): 527.7 J/(mol K)
Rotational constants (GHz): 0.573, 0.240, 0.216

### O=S(=O)(c1ccccc1)N(CO)c1ncncn1, C10H10N4O3S

Frequencies (harmonic, cm-1): 28, 36, 53, 80, 110, 118, 149, 183, 204, 273, 305, 314, 338, 362, 373, 404, 417, 426, 488, 531, 558, 578, 613, 621, 647, 697, 705, 733, 762, 771, 839, 859, 904, 948, 987, 995, 1005, 1014, 1016, 1045, 1046, 1068, 1091, 1102, 1107, 1118, 1177, 1178, 1191, 1200, 1217, 1282, 1328, 1334, 1352, 1396, 1416, 1421, 1427, 1445, 1481, 1488, 1513, 1518, 1589, 1621, 1634, 1636, 3096, 3188, 3190, 3193, 3198, 3202, 3205, 3213, 3224, 3787
Zero-point energy: 5.664 eV
Entropy at 298.15 K (vibrations below 60 cm^-1 counted as 60): 517.3 J/(mol K)
Rotational constants (GHz): 0.530, 0.368, 0.305